**Geometry, calculated (gas phase, Å, at the energy minimum)**

41
C12H22N4OSSi
H -0.182 1.792 -0.774
N 1.237 -2.792 2.249
H 1.608 -0.422 2.351
H -2.333 -0.290 -0.320
C 0.779 -3.972 1.936
H 1.311 -4.889 2.136
H -1.891 -0.284 1.865
H 3.760 1.186 -1.317
H 1.309 0.758 -3.917
H 3.541 -1.980 -1.593
N 0.642 -0.551 2.093
H -2.438 2.707 -0.525
C 1.816 -0.143 -3.565
H 1.318 -1.002 -4.017
C 0.016 0.630 1.699
H 2.306 2.168 -1.425
C -2.139 1.851 2.064
H -2.303 1.727 3.133
H -1.497 2.719 1.916
H -4.136 1.228 1.525
N -0.798 -2.259 1.260
H 2.655 -1.905 -0.069
C -0.728 0.887 -1.053
H -0.296 -1.120 -1.013
H 2.840 -0.112 -3.942
C 2.709 1.236 -1.026
C -1.469 0.621 1.435
O 0.682 1.645 1.690
C 0.308 -1.861 1.848
C -2.924 1.792 -0.174
H -3.717 1.551 -0.881
C -3.419 2.006 1.253
N 0.191 -0.236 -1.039
H -1.163 1.069 -2.045
C -1.874 0.671 -0.076
S -0.745 -3.907 1.182
Si 1.786 -0.236 -1.695
H 2.648 1.292 0.061
H -3.902 2.971 1.398
C 2.551 -1.850 -1.154
H 1.939 -2.697 -1.474

Structure: C[Si](C)(C)NC[C@@H]1CCC[C@@H]1C(=O)Nc1ncsn1

41
C12H22N4OSSi
H -1.176 -0.158 3.264
H 0.855 1.351 -3.786
N -1.715 3.774 0.393
H -1.788 -1.753 3.719
H 2.455 2.680 -2.490
H 1.425 -0.764 1.572
C 0.538 2.273 -0.808
H 2.413 0.769 -4.376
C -1.287 2.610 0.826
C -0.344 -3.666 1.525
H 2.308 -1.369 -0.370
H 0.746 -1.101 -3.430
N -1.930 1.992 1.875
H 2.212 1.119 -0.224
C -2.123 -1.470 0.417
H -0.130 -4.040 0.522
H 0.504 -3.918 2.163
H 3.456 1.248 -2.208
N 0.688 -0.923 0.901
H -0.073 -1.398 3.890
H -1.214 -4.210 1.897
H -0.151 -0.018 -1.516
C 1.594 1.221 -1.120
C -2.916 2.764 2.246
C -0.949 -1.224 3.262
S -3.015 4.184 1.317
H -0.019 1.018 0.719
H -2.996 -2.046 0.725
C 1.225 -1.230 -0.432
H -3.590 2.521 3.052
H 2.379 -1.089 -2.767
C 1.459 -0.504 -2.861
C 2.434 1.604 -2.344
H 0.817 -2.178 -0.799
N -0.209 1.931 0.305
H -2.386 -0.412 0.451
Si -0.669 -1.825 1.526
O 0.365 3.277 -1.457
C 1.778 0.846 -3.495
H -1.906 -1.736 -0.620
C 0.933 -0.149 -1.463

Structure: C[Si](C)(C)NC[C@@H]1CCC[C@H]1C(=O)Nc1ncsn1

24
C10H12N2
H -2.424 1.457 0.375
C -0.699 -1.446 0.663
H 3.313 -2.108 -1.301
H -2.080 -0.378 1.919
N 1.072 0.244 -2.155
H 0.864 0.237 2.019
H -0.303 -2.133 1.410
H -0.378 0.924 3.073
C 2.190 -0.489 -2.166
C -1.207 -0.158 1.308
H -1.531 -1.948 0.160
H -1.046 1.571 -1.762
N 1.491 -1.870 -0.354
C -0.341 1.840 1.038
C -1.122 0.673 -1.149
C -0.131 0.681 2.042
C 0.159 -0.097 -1.248
C 2.397 -1.533 -1.279
H -1.936 0.063 -1.554
H 0.529 2.063 0.420
H 2.942 -0.226 -2.898
C -1.431 1.017 0.306
C 0.370 -1.153 -0.345
H -0.697 2.768 1.480

Structure: c1cnc2c(n1)C[C@H]1CC[C@H]1C2

38
C12H24N2
H 1.420 -0.317 3.349
H -2.942 -0.995 -2.622
H 2.499 -0.869 -1.838
C -0.038 -0.376 0.839
C 0.157 2.321 -0.437
H 0.729 3.170 -0.818
C -2.286 -1.048 0.156
H 0.137 3.019 1.599
H -0.897 2.567 -0.587
H 0.751 -1.923 3.072
H 2.344 1.864 -1.571
H 0.348 -1.050 -1.153
H 0.107 1.220 -2.281
C 1.503 -1.211 2.732
C 1.347 -0.891 1.250
H -0.731 -2.411 0.804
H -3.002 -0.412 0.676
C -0.143 -0.185 -0.690
N 2.448 0.040 -2.276
H -1.359 -0.456 -3.177
C -0.403 0.931 1.555
H -2.070 0.717 -1.083
H 2.482 -1.647 2.924
H -1.520 -2.001 -2.339
N 1.961 0.965 -1.310
C -1.646 -0.289 -1.030
H -0.287 0.805 2.632
H 1.797 -0.038 -3.055
H 1.475 1.946 1.227
H -2.835 -1.926 -0.185
H 2.108 -0.174 0.942
H -1.429 -1.488 2.131
C 0.501 1.081 -1.259
C -1.127 -1.430 1.084
H -1.463 1.147 1.386
C 0.412 2.116 1.052
C -1.882 -0.971 -2.370
H 1.535 -1.802 0.671

Structure: CC[C@@]12CCC[C@@H](NN)[C@@H]1[C@@H](C)CC2

38
C12H24N2
H 2.819 1.406 -0.315
H 1.071 3.764 0.749
H -2.132 1.290 0.840
H -1.291 1.554 2.827
N -1.281 -0.269 1.964
H 0.111 0.733 2.962
H -2.394 -2.409 -1.288
C -1.568 0.356 0.673
H 2.465 -2.387 -1.088
C 1.467 0.268 -1.617
H -1.350 -2.425 0.121
H 1.881 2.405 -1.403
H -0.529 3.191 1.214
H 2.338 -0.335 -1.871
H 0.500 -1.558 1.122
C -0.346 0.700 -0.183
C 1.838 1.514 -0.776
H -0.153 3.468 -0.487
H -0.024 -2.222 -2.003
H -0.785 1.194 -1.065
H 1.116 -3.335 -0.473
H -0.908 -0.763 -2.405
H 1.133 1.328 1.260
C -2.457 -0.591 -0.142
H -2.878 -0.022 -0.975
C -0.528 -1.358 -1.567
C 0.735 1.669 0.303
H 1.952 -0.667 0.755
H -2.129 -0.712 2.294
H 2.498 -3.005 0.559
C 1.851 -2.576 -0.207
C 0.441 -0.493 -0.766
C 0.254 3.103 0.459
C 1.184 -1.307 0.313
C -1.706 -1.799 -0.700
H -3.302 -0.915 0.472
N -0.894 0.633 2.998
H 1.000 0.574 -2.555

Structure: CC[C@@]12CCC[C@@H](NN)[C@H]1[C@H](C)CC2

27
C8H13NO4S
C 0.399 -1.011 -2.685
H 0.453 -2.432 2.699
S -1.593 -1.228 2.334
H -0.216 3.297 0.480
H 1.104 -1.278 -4.649
O 1.325 2.189 -1.569
O 1.476 -0.466 1.243
C 0.641 -0.460 -1.319
H -1.044 0.436 -0.440
H -1.523 0.623 3.753
C 0.685 -1.297 0.881
C -0.755 -0.064 3.408
H -0.573 -1.457 -2.854
C -0.112 -2.172 1.807
C 0.251 1.922 -1.062
C -0.651 2.972 -0.464
O -2.059 -0.450 1.156
H 0.017 0.459 2.847
H -0.684 3.828 -1.132
H -0.328 -0.603 4.252
H -0.484 -3.057 1.299
N -0.222 0.647 -0.992
H 2.259 -0.437 -3.473
C 1.304 -0.911 -3.654
H -1.658 2.603 -0.280
H 1.674 -0.141 -1.197
O 0.313 -1.512 -0.389

Structure: C=C[C@@H](NC(C)=O)OC(=O)C[S@@](C)=O